**Computed reaction enthalpies from bond strengths (isolated molecules, 298.15 K, bond dissociation enthalpies in kJ/mol, from a machine-learned potential, ±1.8 kJ/mol)**

FCC=CCS + O (water) -> OC(S)C=CCF + [H][H] (hydrogen)
Broken: C-H in FCC=CCS 345.1, O-H in O (water) 496.4
Formed: C-O in OC(S)C=CCF 330.4, H-H in [H][H] (hydrogen) 435.4
ΔH = 841.5 - 765.8 = 75.7 kJ/mol

CC1CC(CO)OC1=O + OO (hydrogen peroxide) -> O (water) + CC1CC(C(O)O)OC1=O
Broken: H-C in CC1CC(CO)OC1=O 401.7, O-O in OO (hydrogen peroxide) 209.5
Formed: H-O in O (water) 496.4, C-O in CC1CC(C(O)O)OC1=O 414.5
ΔH = 611.2 - 910.9 = -299.7 kJ/mol

OCCc1nnno1 + Br (hydrogen bromide) -> BrCCc1nnno1 + O (water)
Broken: C-O in OCCc1nnno1 406.0, Br-H in Br (hydrogen bromide) 364.7
Formed: C-Br in BrCCc1nnno1 294.9, O-H in O (water) 496.4
ΔH = 770.7 - 791.3 = -20.6 kJ/mol

CC1CC(=O)N1 + [H][H] (hydrogen) -> O=C1CCN1 + C (methane)
Broken: C-C in CC1CC(=O)N1 375.8, H-H in [H][H] (hydrogen) 435.4
Formed: C-H in O=C1CCN1 410.1, C-H in C (methane) 438.0
ΔH = 811.2 - 848.1 = -36.9 kJ/mol

CC[N+](=O)[O-] + Cl (hydrogen chloride) -> CC(Cl)[N+](=O)[O-] + [H][H] (hydrogen)
Broken: C-H in CC[N+](=O)[O-] 400.5, Cl-H in Cl (hydrogen chloride) 431.1
Formed: C-Cl in CC(Cl)[N+](=O)[O-] 317.0, H-H in [H][H] (hydrogen) 435.4
ΔH = 831.6 - 752.4 = 79.2 kJ/mol